**Reaction thermochemistry, calculated (isolated molecules, 298.15 K, ±1.2 kcal/mol)**

reaction	reaction enthalpy (kcal/mol)	ΔG (kcal/mol)
CCSC(OCP(C)c1n[nH]nc1Oc1nncs1)C(=O)OC + chlorine, ClCl -> CCSC(OCP(C)c1n[nH]nc1Oc1nnc(Cl)s1)C(=O)OC + hydrogen chloride, Cl	-27.8	-27.6
CCSC(OCP(C)c1n[nH]nc1Oc1nncs1)C(=O)OC + methane, C -> ethane, CC + COC(=O)C(OCP(C)c1n[nH]nc1Oc1nncs1)SC	5.8	4.3
CCSC(OCP(C)c1n[nH]nc1Oc1nncs1)C(=O)OC + chlorine, ClCl -> CCSC(OC(Cl)P(C)c1n[nH]nc1Oc1nncs1)C(=O)OC + hydrogen chloride, Cl	-31.9	-31.9
CCSC(OCP(C)c1n[nH]nc1Oc1nncs1)C(=O)OC + nitric acid, O[N+](=O)[O-] -> CCSC(OCP(C)c1n[nH]nc1Oc1nnc([N+](=O)[O-])s1)C(=O)OC + water, O	-18.6	-17.5